Conformers (computed, isolated molecules, atoms numbered as in the SMILES, hydrogens last, from a machine-learned potential, ±0.1 kcal/mol):

C#CCC(=S)OCc1ccc(C#N)cc1:

conformer: shape, energy above the lowest (kcal/mol)
- 1: C2-C3-C4-S5 120°; C3-C4-O6-C7 176°; C4-O6-C7-C8 -76°; O6-C7-C8-C9 147°, 0.00
- 2: C2-C3-C4-S5 -126°; C3-C4-O6-C7 -178°; C4-O6-C7-C8 172°; O6-C7-C8-C9 138°, 0.40
- 3: C2-C3-C4-S5 120°; C3-C4-O6-C7 -180°; C4-O6-C7-C8 82°; O6-C7-C8-C9 54°, 0.72
- 4: C2-C3-C4-S5 -118°; C3-C4-O6-C7 -179°; C4-O6-C7-C8 -180°; O6-C7-C8-C9 75°, 0.91
- 5: C2-C3-C4-S5 110°; C3-C4-O6-C7 178°; C4-O6-C7-C8 176°; O6-C7-C8-C9 111°, 0.98

C=CC[C@@H]1CC=CCC1:

- 1: C1-C2-C3-C4 -119°; C2-C3-C4-C5 -172°, 0.00
- 2: C1-C2-C3-C4 118°; C2-C3-C4-C5 -61°, 0.02
- 3: C1-C2-C3-C4 120°; C2-C3-C4-C5 -68°, 0.62
- 4: C1-C2-C3-C4 -116°; C2-C3-C4-C5 65°, 0.72
- 5: C1-C2-C3-C4 113°; C2-C3-C4-C5 179°, 1.16

FC(F)(F)C1=C[C@@H](c2cccs2)C1:

- 1: F1-C2-C5-C6 120°; C6-C7-C8-C9 -143°, 0.00
- 2: F1-C2-C5-C6 -4°; C6-C7-C8-C9 20°, 0.21
- 3: F1-C2-C5-C6 2°; C6-C7-C8-C9 153°, 1.46

ClC/N=C\C=C/Oc1ccccc1:

- 1: Cl1-C2-N3-C4 -76°; N3-C4-C5-C6 -175°; C5-C6-O7-C8 -161°; C6-O7-C8-C9 35°, 0.00
- 2: Cl1-C2-N3-C4 75°; N3-C4-C5-C6 179°; C5-C6-O7-C8 -160°; C6-O7-C8-C9 34°, 0.15
- 3: Cl1-C2-N3-C4 -177°; N3-C4-C5-C6 177°; C5-C6-O7-C8 161°; C6-O7-C8-C9 147°, 1.33

ClC/N=C\C=C\Oc1ccccc1:

- 1: Cl1-C2-N3-C4 72°; N3-C4-C5-C6 -179°; C5-C6-O7-C8 -3°; C6-O7-C8-C9 107°, 0.00
- 2: Cl1-C2-N3-C4 74°; N3-C4-C5-C6 179°; C5-C6-O7-C8 -164°; C6-O7-C8-C9 -143°, 0.50
- 3: Cl1-C2-N3-C4 174°; N3-C4-C5-C6 -180°; C5-C6-O7-C8 164°; C6-O7-C8-C9 -38°, 1.81
- 4: Cl1-C2-N3-C4 97°; N3-C4-C5-C6 -42°; C5-C6-O7-C8 -169°; C6-O7-C8-C9 27°, 3.39
- 5: Cl1-C2-N3-C4 95°; N3-C4-C5-C6 -37°; C5-C6-O7-C8 -2°; C6-O7-C8-C9 93°, 4.06

CN(C)CN(C)C(=O)CN:

- 1: C1-N2-C4-N5 -169°; N2-C4-N5-C6 61°; C4-N5-C7-O8 -5°; N5-C7-C9-N10 -179°; C7-C9-N10-H24 60°, 0.00
- 2: C1-N2-C4-N5 -69°; N2-C4-N5-C6 -66°; C4-N5-C7-O8 179°; N5-C7-C9-N10 -179°; C7-C9-N10-H24 -55°, 0.30
- 3: C1-N2-C4-N5 63°; N2-C4-N5-C6 -108°; C4-N5-C7-O8 177°; N5-C7-C9-N10 -169°; C7-C9-N10-H24 -41°, 0.53
- 4: C1-N2-C4-N5 -65°; N2-C4-N5-C6 -93°; C4-N5-C7-O8 -5°; N5-C7-C9-N10 -179°; C7-C9-N10-H24 -54°, 0.60
- 5: C1-N2-C4-N5 -169°; N2-C4-N5-C6 62°; C4-N5-C7-O8 -6°; N5-C7-C9-N10 -170°; C7-C9-N10-H24 -136°; hydrogen bond N10-H···O8 2.11 Å, 0.65